Conformers, computed (gas phase, atoms numbered as in the SMILES, hydrogens last, machine-learned potential, ±0.004 eV)

**C=C(O)CC#N**

conformer: shape | relative energy (eV)
- 1: C1-C2-O3-H9 1°; C1-C2-C4-C5 0° | 0.000
- 2: C1-C2-O3-H9 4°; C1-C2-C4-C5 -116° | 0.050
- 3: C1-C2-O3-H9 156°; C1-C2-C4-C5 -135° | 0.094

**CC(=O)[C@H]1N[C@H]1Oc1ccccc1**

- 1: C1-C2-C4-N5 180°; N5-C6-O7-C8 -82°; C6-O7-C8-C9 10°; hydrogen bond N5-H···O3 2.26 Å | 0.000
- 2: C1-C2-C4-N5 174°; N5-C6-O7-C8 154°; C6-O7-C8-C9 -179°; hydrogen bond N5-H···O3 2.26 Å | 0.004
- 3: C1-C2-C4-N5 -14°; N5-C6-O7-C8 155°; C6-O7-C8-C9 170° | 0.040